# Conformers of Cl[C@H]1CCC[C@H]1c1ccccc1 (computed, gas phase, atoms numbered as in the SMILES, hydrogens last, ±0.4 kJ/mol)

conformer: shape, ΔE (kJ/mol)
1: C5-C6-C7-C8 -18°, 0.00
2: C5-C6-C7-C8 -153°, 3.08
3: C5-C6-C7-C8 -94°, 9.39